# Bond lengths and angles, calculated (isolated molecules, atoms numbered as in the SMILES, hydrogens last)

## CC(=O)N[C@]1(C#N)CCC[C@@H]2S[C@](N)(O/C=N\O)SC[C@H]21

| bond | length (Å) |
| --- | --- |
| C1-C2 | 1.508 |
| C2=O3 | 1.217 |
| C2-N4 | 1.366 |
| N4-C5 | 1.464 |
| C5-C6 | 1.477 |
| C6#N7 | 1.157 |
| C5-C8 | 1.538 |
| C8-C9 | 1.520 |
| C9-C10 | 1.521 |
| C10-C11 | 1.527 |
| C11-S12 | 1.818 |
| S12-C13 | 1.822 |
| C13-N14 | 1.417 |
| C13-O15 | 1.429 |
| O15-C16 | 1.356 |
| C16=N17 | 1.270 |
| N17-O18 | 1.402 |
| C13-S19 | 1.821 |
| S19-C20 | 1.801 |
| C20-C21 | 1.525 |
| C21-C5 | 1.559 |
| C21-C11 | 1.530 |

| angle | value (degrees) |
| --- | --- |
| C1-C2-O3 | 122.2 |
| C1-C2-N4 | 115.0 |
| O3-C2-N4 | 122.8 |
| C2-N4-C5 | 123.9 |
| N4-C5-C6 | 105.5 |
| N4-C5-C8 | 110.9 |
| N4-C5-C21 | 111.3 |
| C6-C5-C8 | 108.3 |
| C6-C5-C21 | 109.3 |
| C8-C5-C21 | 111.4 |
| C5-C6-N7 | 179.2 |
| C5-C8-C9 | 111.4 |
| C8-C9-C10 | 110.4 |
| C9-C10-C11 | 111.1 |

## CC(=O)N[C@]1(C#N)CCCC[C@]1(N)[N+](=O)[O-]

| bond | length (Å) |
| --- | --- |
| C1-C2 | 1.507 |
| C2=O3 | 1.214 |
| C2-N4 | 1.371 |
| N4-C5 | 1.452 |
| C5-C6 | 1.481 |
| C6#N7 | 1.156 |
| C5-C8 | 1.545 |
| C8-C9 | 1.522 |
| C9-C10 | 1.523 |
| C10-C11 | 1.525 |
| C11-C12 | 1.525 |
| C12-N13 | 1.409 |
| C12-N14 | 1.583 |
| N14=O15 | 1.229 |
| N14-O16 | 1.212 |
| C12-C5 | 1.563 |

| angle | value (degrees) |
| --- | --- |
| C1-C2-O3 | 122.7 |
| C1-C2-N4 | 114.8 |
| O3-C2-N4 | 122.5 |
| C2-N4-C5 | 121.3 |
| N4-C5-C6 | 110.7 |
| N4-C5-C8 | 111.3 |
| N4-C5-C12 | 110.4 |
| C6-C5-C8 | 109.2 |
| C6-C5-C12 | 107.6 |
| C8-C5-C12 | 107.6 |
| C5-C6-N7 | 174.9 |
| C5-C8-C9 | 111.3 |
| C8-C9-C10 | 111.4 |
| C9-C10-C11 | 110.7 |

## CC(=O)N[C@]1(C(=O)CCO)CCCOCC1

| bond | length (Å) |
| --- | --- |
| C1-C2 | 1.508 |
| C2=O3 | 1.221 |
| C2-N4 | 1.358 |
| N4-C5 | 1.456 |
| C5-C6 | 1.537 |
| C6=O7 | 1.209 |
| C6-C8 | 1.518 |
| C8-C9 | 1.509 |
| C9-O10 | 1.426 |
| C5-C11 | 1.552 |
| C11-C12 | 1.522 |
| C12-C13 | 1.548 |
| C13-O14 | 1.417 |
| O14-C15 | 1.418 |
| C15-C16 | 1.517 |
| C16-C5 | 1.530 |

| angle | value (degrees) |
| --- | --- |
| C1-C2-O3 | 122.4 |
| C1-C2-N4 | 115.8 |
| O3-C2-N4 | 121.8 |
| C2-N4-C5 | 122.5 |
| N4-C5-C6 | 110.9 |
| N4-C5-C11 | 107.5 |
| N4-C5-C16 | 111.2 |
| C6-C5-C11 | 104.7 |
| C6-C5-C16 | 109.1 |
| C11-C5-C16 | 113.2 |
| C5-C6-O7 | 120.2 |
| C5-C6-C8 | 118.6 |
| O7-C6-C8 | 121.0 |
| C6-C8-C9 | 111.0 |